Electron affinities of radicals, calculated (isolated molecules, 298.15 K, ±3 kJ/mol)

radical: anion; electron affinity (kJ/mol)
O=C(NCc1cnccn1)[C]1CCCc2ccccc2C1: O=C(NCc1cnccn1)[C-]1CCCc2ccccc2C1; 169
O=C([N]Cc1cnccn1)C1CCCc2ccccc2C1: O=C([N-]Cc1cnccn1)C1CCCc2ccccc2C1; 316
O=C([N]Cc1ccncc1C(F)(F)F)c1ncncc1F: O=C([N-]Cc1ccncc1C(F)(F)F)c1ncncc1F; 366